**Geometry (calculated, gas phase, Å, at the energy minimum)**

**C=C[C@H](C)F, C4H7F**

Rotational constants (GHz): 8.112, 4.101, 3.082

12
C4H7F
C 1.0080 -1.0107 0.7566
H -1.6768 1.6513 0.2135
F 0.5823 1.2980 0.9326
H -2.5523 0.7712 -1.1616
H -0.5726 -0.5869 -1.5650
C 0.6850 0.2637 0.0083
H 1.9356 -0.8950 1.3125
H 1.5115 0.5279 -0.6562
H 0.2018 -1.2465 1.4481
C -1.6629 0.9023 -0.5640
H 1.1206 -1.8370 0.0561
C -0.5802 0.1615 -0.7809

**C=CC[C@H](F)COC(C)=O, C7H11FO2**

Rotational constants (GHz): 2.031, 0.850, 0.657

21
C7H11FO2
H -3.4309 -0.1756 1.2394
H -1.4101 -1.1116 -2.2484
C -1.5405 -0.1700 -1.7072
O 0.6525 0.4825 1.8261
C 3.0532 0.6570 1.7507
H -0.0946 -1.2646 0.3207
H 2.9567 1.2001 2.6836
C -2.6380 -0.3163 -0.6934
H 3.5405 1.2762 1.0009
H 0.7993 -1.6042 -1.1859
H -0.3043 1.1418 -0.5129
C 1.6947 0.2563 1.2631
C -0.1984 0.2762 -1.1656
F 0.5881 0.6791 -2.2450
H -3.5820 -0.6634 -1.0977
H 3.6653 -0.2308 1.8935
H -1.6557 0.2949 1.0903
C 0.5324 -0.8399 -0.4600
O 1.7785 -0.4033 0.0946
H -1.8445 0.5636 -2.4568
C -2.5622 -0.0480 0.6101

**C=CC[C@H](F)Cc1ccc(C)cc1, C12H15F**

Rotational constants (GHz): 1.470, 0.436, 0.367

28
C12H15F
H -0.2691 1.2825 -1.3363
H -3.8933 1.0402 0.6329
H 1.5237 0.2534 -2.6757
C -3.2298 0.3816 0.0848
H -2.5647 -0.2273 -1.8190
H 4.5676 -1.2830 -1.2562
C -1.5359 0.1948 1.9397
H -0.1535 1.7794 2.2120
C 0.5153 0.7221 -0.8442
C -3.2180 0.4194 -1.2469
C 2.5373 -0.7001 0.3975
H -3.8635 1.0884 -1.7975
F -2.4027 0.8455 2.8233
C -0.5855 1.2346 1.3716
H 1.5535 -0.2015 2.2328
C -2.3753 -0.5344 0.9046
H 3.3560 -2.2500 -2.0873
C 1.5263 0.1372 -1.5993
C 0.5039 0.6085 0.5441
C 3.6326 -1.2318 -1.8112
H 3.3299 -1.2448 0.8944
H -3.0063 -1.2458 1.4420
H -0.9779 -0.5317 2.5332
C 2.5516 -0.5851 -0.9924
H 3.8110 -0.6769 -2.7304
H -1.1552 1.9447 0.7725
C 1.5311 -0.1124 1.1535
H -1.7093 -1.1073 0.2573

**C=CC[C@H](F)Cc1ccc(F)cc1, C11H12F2**

Rotational constants (GHz): 1.470, 0.430, 0.362

25
C11H12F2
H 0.3894 -2.5341 -0.2868
C -2.9148 0.8588 0.6671
F 3.7154 2.3058 1.3469
H -2.0813 0.2294 -2.3216
H -0.2221 0.2345 1.9088
H 4.0208 0.6373 -0.5954
C 1.6360 1.2836 1.7250
H -3.3814 -0.8857 -0.3880
H 2.3524 -1.0909 -1.2365
H -0.0337 -1.0458 -2.2163
C 3.0868 0.5374 -0.0632
H 1.4640 1.9532 2.5545
C 2.1441 -0.4223 -0.4112
F -1.5887 -2.2404 -1.8100
C -2.7219 -0.0295 -0.3070
C -1.6388 0.0739 -1.3352
C 2.8099 1.3752 1.0018
H -0.8351 -1.6832 0.6499
C 0.9422 -0.5438 0.2879
C -0.7744 -1.1723 -1.4241
C 0.7044 0.3184 1.3571
H -0.9969 0.9308 -1.1239
H -2.2720 1.7238 0.7724
H -3.7222 0.7496 1.3766
C -0.0823 -1.5636 -0.1290